Conformers (computed, isolated molecules, atoms numbered as in the SMILES, hydrogens last, ±0.004 eV)

CO[C@@H](S[C@@H]1CC[C@H](F)C1)c1ncnc(SCO)n1

conformer: shape | ΔE (eV)
- 1: C1-O2-C3-S4 68°; O2-C3-S4-C5 70°; C3-S4-C5-C6 -63°; O2-C3-C11-N12 -21°; N14-C15-S16-C17 -180°; hydrogen bond O18-H···N19 2.17 Å | 0.000
- 2: C1-O2-C3-S4 169°; O2-C3-S4-C5 -87°; C3-S4-C5-C6 63°; O2-C3-C11-N12 132°; N14-C15-S16-C17 -175°; hydrogen bond O18-H···N19 2.17 Å | 0.050
- 3: C1-O2-C3-S4 171°; O2-C3-S4-C5 -68°; C3-S4-C5-C6 -68°; O2-C3-C11-N12 134°; N14-C15-S16-C17 175°; hydrogen bond O18-H···N19 2.11 Å | 0.069
- 4: C1-O2-C3-S4 170°; O2-C3-S4-C5 -81°; C3-S4-C5-C6 -175°; O2-C3-C11-N12 130°; N14-C15-S16-C17 175°; hydrogen bond O18-H···N19 2.12 Å | 0.081
- 5: C1-O2-C3-S4 174°; O2-C3-S4-C5 -77°; C3-S4-C5-C6 -173°; O2-C3-C11-N12 129°; N14-C15-S16-C17 -176°; hydrogen bond O18-H···N19 2.18 Å | 0.149

CO[C@@H](S[C@H]1CC[C@@H](F)C1)c1ncnc(SCO)n1

- 1: C1-O2-C3-S4 163°; O2-C3-S4-C5 72°; C3-S4-C5-C6 175°; O2-C3-C11-N12 -14°; N14-C15-S16-C17 -178°; hydrogen bond O18-H···N19 2.18 Å | 0.000
- 2: C1-O2-C3-S4 172°; O2-C3-S4-C5 -61°; C3-S4-C5-C6 180°; O2-C3-C11-N12 131°; N14-C15-S16-C17 -176°; hydrogen bond O18-H···N19 2.17 Å | 0.033
- 3: C1-O2-C3-S4 170°; O2-C3-S4-C5 -92°; C3-S4-C5-C6 -70°; O2-C3-C11-N12 148°; N14-C15-S16-C17 6°; hydrogen bond O18-H···N14 2.12 Å | 0.043
- 4: C1-O2-C3-S4 -58°; O2-C3-S4-C5 -73°; C3-S4-C5-C6 74°; O2-C3-C11-N12 109°; N14-C15-S16-C17 7°; hydrogen bond O18-H···N14 2.14 Å | 0.059
- 5: C1-O2-C3-S4 171°; O2-C3-S4-C5 -61°; C3-S4-C5-C6 -178°; O2-C3-C11-N12 140°; N14-C15-S16-C17 -176°; hydrogen bond O18-H···N19 2.15 Å | 0.093

CO[C@@H](S[C@H]1CC[C@H](F)C1)c1ncnc(SCO)n1

- 1: C1-O2-C3-S4 169°; O2-C3-S4-C5 -73°; C3-S4-C5-C6 170°; O2-C3-C11-N12 138°; N14-C15-S16-C17 175°; hydrogen bond O18-H···N19 2.11 Å | 0.000
- 2: C1-O2-C3-S4 173°; O2-C3-S4-C5 -76°; C3-S4-C5-C6 77°; O2-C3-C11-N12 128°; N14-C15-S16-C17 -176°; hydrogen bond O18-H···N19 2.17 Å | 0.005
- 3: C1-O2-C3-S4 73°; O2-C3-S4-C5 -128°; C3-S4-C5-C6 -61°; O2-C3-C11-N12 134°; N14-C15-S16-C17 -175°; hydrogen bond O18-H···N19 2.15 Å | 0.025
- 4: C1-O2-C3-S4 164°; O2-C3-S4-C5 -70°; C3-S4-C5-C6 169°; O2-C3-C11-N12 -10°; N14-C15-S16-C17 179°; hydrogen bond O18-H···N19 2.16 Å | 0.041
- 5: C1-O2-C3-S4 172°; O2-C3-S4-C5 -177°; C3-S4-C5-C6 70°; O2-C3-C11-N12 138°; N14-C15-S16-C17 -179°; hydrogen bond O18-H···N19 2.16 Å | 0.054

CO[C@@H](Sc1ccccc1)[C@@]1(OC)C[C@](C)(F)CCCN1

- 1: C1-O2-C3-S4 76°; O2-C3-S4-C5 51°; C3-S4-C5-C6 -79°; O2-C3-C11-O12 -70°; C3-C11-O12-C13 69° | 0.000
- 2: C1-O2-C3-S4 75°; O2-C3-S4-C5 53°; C3-S4-C5-C6 -81°; O2-C3-C11-O12 -68°; C3-C11-O12-C13 65° | 0.074
- 3: C1-O2-C3-S4 68°; O2-C3-S4-C5 -100°; C3-S4-C5-C6 128°; O2-C3-C11-O12 69°; C3-C11-O12-C13 -68° | 0.102
- 4: C1-O2-C3-S4 69°; O2-C3-S4-C5 61°; C3-S4-C5-C6 114°; O2-C3-C11-O12 59°; C3-C11-O12-C13 51°; hydrogen bond N21-H···O2 2.21 Å | 0.105

CO[C@@H](Sc1ccccc1)[C@]1(OC)C[C@@](C)(F)CCCN1

- 1: C1-O2-C3-S4 74°; O2-C3-S4-C5 -131°; C3-S4-C5-C6 -123°; O2-C3-C11-O12 -73°; C3-C11-O12-C13 67°; hydrogen bond N21-H···O2 2.15 Å | 0.000
- 2: C1-O2-C3-S4 74°; O2-C3-S4-C5 -133°; C3-S4-C5-C6 -123°; O2-C3-C11-O12 57°; C3-C11-O12-C13 53° | 0.045
- 3: C1-O2-C3-S4 67°; O2-C3-S4-C5 56°; C3-S4-C5-C6 152°; O2-C3-C11-O12 -67°; C3-C11-O12-C13 -102° | 0.050
- 4: C1-O2-C3-S4 -53°; O2-C3-S4-C5 -47°; C3-S4-C5-C6 -24°; O2-C3-C11-O12 173°; C3-C11-O12-C13 -53° | 0.060
- 5: C1-O2-C3-S4 111°; O2-C3-S4-C5 -51°; C3-S4-C5-C6 86°; O2-C3-C11-O12 -170°; C3-C11-O12-C13 -65° | 0.070

CO[C@@H](Sc1ccccc1)[C@]1(OC)C[C@](C)(F)CCCN1

- 1: C1-O2-C3-S4 71°; O2-C3-S4-C5 -93°; C3-S4-C5-C6 129°; O2-C3-C11-O12 -81°; C3-C11-O12-C13 67° | 0.000
- 2: C1-O2-C3-S4 67°; O2-C3-S4-C5 -94°; C3-S4-C5-C6 123°; O2-C3-C11-O12 -80°; C3-C11-O12-C13 80°; hydrogen bond N21-H···O2 2.13 Å | 0.074
- 3: C1-O2-C3-S4 77°; O2-C3-S4-C5 -131°; C3-S4-C5-C6 57°; O2-C3-C11-O12 -78°; C3-C11-O12-C13 59° | 0.085
- 4: C1-O2-C3-S4 72°; O2-C3-S4-C5 -131°; C3-S4-C5-C6 60°; O2-C3-C11-O12 -68°; C3-C11-O12-C13 87°; hydrogen bond N21-H···O2 2.23 Å | 0.112